## Effects of one substituent, computed (isolated molecules, 298.15 K, machine-learned potential, ±0.5 kcal/mol)

### Bond dissociation enthalpy

substituent	molecule	product	bond dissociation enthalpy (kcal/mol)
H	COC(C)(OC)SC	[CH2]OC(C)(OC)SC + [H]	96.8
cyanomethyl	COC(CCC#N)(OC)SC	[CH2]OC(CCC#N)(OC)SC + [H]	96.9
benzyl	COC(CCc1ccccc1)(OC)SC	[CH2]OC(CCc1ccccc1)(OC)SC + [H]	97.4
trifluoromethoxy	COC(COC(F)(F)F)(OC)SC	[CH2]OC(COC(F)(F)F)(OC)SC + [H]	97.7
chloro	COC(CCl)(OC)SC	[CH2]OC(CCl)(OC)SC + [H]	97.7
methylsulfinyl	COC(CS(C)=O)(OC)SC	[CH2]OC(CS(C)=O)(OC)SC + [H]	97.9
methylsulfonyl	COC(CS(C)(=O)=O)(OC)SC	[CH2]OC(CS(C)(=O)=O)(OC)SC + [H]	99.5

substituent	molecule	product	bond dissociation enthalpy (kcal/mol)
bromo	O=C(O)N(F)Br	[O]C(=O)N(F)Br + [H]	110.4
2-hydroxyethyl	O=C(O)N(F)CCO	[O]C(=O)N(F)CCO + [H]	110.5
ethynyl	C#CN(F)C(=O)O	C#CN(F)C([O])=O + [H]	110.9
H	O=C(O)NF	[O]C(=O)NF + [H]	111.9
methylsulfonyl	CS(=O)(=O)N(F)C(=O)O	CS(=O)(=O)N(F)C([O])=O + [H]	112.9
methoxycarbonyl	COC(=O)N(F)C(=O)O	COC(=O)N(F)C([O])=O + [H]	114.1

### Deprotonation enthalpy

substituent	molecule	product	deprotonation enthalpy (kcal/mol)
2-oxopropyl	CC(=O)CC(CC=O)CCc1ccccc1	CC(=O)CC([CH-]C=O)CCc1ccccc1	350.3
silyl	O=CCC([SiH3])CCc1ccccc1	O=C[CH-]C([SiH3])CCc1ccccc1	351.8
hydroxy	O=CCC(O)CCc1ccccc1	O=C[CH-]C(O)CCc1ccccc1	352.3
acetoxy	CC(=O)OC(CC=O)CCc1ccccc1	CC(=O)OC([CH-]C=O)CCc1ccccc1	352.4
amino	NC(CC=O)CCc1ccccc1	NC([CH-]C=O)CCc1ccccc1	355.0
H	O=CCCCCc1ccccc1	O=C[CH-]CCCc1ccccc1	361.6